Computed acidities (isolated molecules, 298.15 K, ±0.5 kcal/mol):

NC(=O)C1=CCCC1

ion formed: atom; deprotonation enthalpy (kcal/mol)
- [NH-]C(=O)C1=CCCC1: N; 358.4

CCc1cccc(C=CCC(N)=O)c1

- CCc1cccc(C=C[CH-]C(N)=O)c1: C; 350.0
- CCc1cccc(C=CCC([NH-])=O)c1: N; 354.1